## Enthalpies of isomers, calculated (isolated molecules, 298.15 K)

### C11H12O (±2 kJ/mol)

{"isomer": "CC(=O)[C@H]1C[C@@H]1c1ccccc1", "enthalpy_above_the_lowest_of_these_kj_per_mol": 0}
{"isomer": "Cc1ccc([C@H]2C[C@@H]2C=O)cc1", "enthalpy_above_the_lowest_of_these_kj_per_mol": 25}
{"isomer": "O=C[C@H]1C[C@@H]1Cc1ccccc1", "enthalpy_above_the_lowest_of_these_kj_per_mol": 34}
{"isomer": "C(=C/C1CC1)/Oc1ccccc1", "enthalpy_above_the_lowest_of_these_kj_per_mol": 113}
{"isomer": "C=C[C@H]1C[C@@H]1Oc1ccccc1", "enthalpy_above_the_lowest_of_these_kj_per_mol": 116}
{"isomer": "c1ccc([C@H]2C[C@@H]2[C@H]2CO2)cc1", "enthalpy_above_the_lowest_of_these_kj_per_mol": 136}

### C9H17F2NO (±1 kJ/mol)

{"isomer": "ON[C@H]1CCCCCC[C@@H]1C(F)F", "enthalpy_above_the_lowest_of_these_kj_per_mol": 0}
{"isomer": "ON[C@H]1CCCCCC[C@H]1C(F)F", "enthalpy_above_the_lowest_of_these_kj_per_mol": 3}

### C9H12N2O (±0.9 kJ/mol)

{"isomer": "CN(/C=C/c1ccncc1)CO", "enthalpy_above_the_lowest_of_these_kj_per_mol": 0}
{"isomer": "CN(/C=C\\c1ccncc1)CO", "enthalpy_above_the_lowest_of_these_kj_per_mol": 23}

### C12H18N2O2S2 (±1.2 kJ/mol)

{"isomer": "CO[C@]1(NC(=O)c2cccs2)[C@H](C)C[C@@]1(N)SC", "enthalpy_above_the_lowest_of_these_kj_per_mol": 0}
{"isomer": "CO[C@]1(NC(=O)c2cccs2)[C@@H](C)C[C@@]1(N)SC", "enthalpy_above_the_lowest_of_these_kj_per_mol": 1}
{"isomer": "CO[C@]1(NC(=O)c2cccs2)[C@@H](C)C[C@]1(N)SC", "enthalpy_above_the_lowest_of_these_kj_per_mol": 3}
{"isomer": "CO[C@]1(NC(=O)c2cccs2)[C@H](C)C[C@]1(N)SC", "enthalpy_above_the_lowest_of_these_kj_per_mol": 4}

### C17H22BN3O3 (±1.4 kJ/mol)

{"isomer": "O/N=C/[C@H]1CCC[C@@H](CCc2ccnc3c(B(O)O)ccnc23)C1", "enthalpy_above_the_lowest_of_these_kj_per_mol": 0}
{"isomer": "O/N=C/[C@H]1CCC[C@H](CCc2ccnc3c(B(O)O)ccnc23)C1", "enthalpy_above_the_lowest_of_these_kj_per_mol": 3}
{"isomer": "O/N=C\\[C@H]1CCC[C@H](CCc2ccnc3c(B(O)O)ccnc23)C1", "enthalpy_above_the_lowest_of_these_kj_per_mol": 8}
{"isomer": "O/N=C\\[C@H]1CCC[C@@H](CCc2ccnc3c(B(O)O)ccnc23)C1", "enthalpy_above_the_lowest_of_these_kj_per_mol": 12}

### C16H11N5O3 (±1.4 kJ/mol)

{"isomer": "C=C(Oc1cccnn1)c1ccc(C=O)cc1/N=C/c1cnon1", "enthalpy_above_the_lowest_of_these_kj_per_mol": 0}
{"isomer": "C=C(Oc1cccnn1)c1ccc(C=O)cc1/N=C\\c1cnon1", "enthalpy_above_the_lowest_of_these_kj_per_mol": 6}

### C7H12O2 (±0.8 kJ/mol)

{"isomer": "CCC/C=C/CC(=O)O", "enthalpy_above_the_lowest_of_these_kj_per_mol": 0}
{"isomer": "CCC/C=C\\CC(=O)O", "enthalpy_above_the_lowest_of_these_kj_per_mol": 5}

### C4H10N2 (±1.2 kJ/mol)

{"isomer": "CC/C(N)=N/C", "enthalpy_above_the_lowest_of_these_kj_per_mol": 0}
{"isomer": "CC/C=N/CN", "enthalpy_above_the_lowest_of_these_kj_per_mol": 43}
{"isomer": "C/N=C(\\C)CN", "enthalpy_above_the_lowest_of_these_kj_per_mol": 45}
{"isomer": "C/C=N/CCN", "enthalpy_above_the_lowest_of_these_kj_per_mol": 46}
{"isomer": "C/N=C/CCN", "enthalpy_above_the_lowest_of_these_kj_per_mol": 52}
{"isomer": "C=CCNCN", "enthalpy_above_the_lowest_of_these_kj_per_mol": 89}